**Bond dissociation enthalpy by substituent, calculated (isolated molecules, 298.15 K, ±0.5 kcal/mol)**

substituent,molecule,product,bond dissociation enthalpy (kcal/mol)
dimethylamino,CN(C)c1ccc(C(N)=O)cc1,CN(C)c1c[c]c(C(N)=O)cc1 + [H],110.3
benzyl,NC(=O)c1ccc(Cc2ccccc2)cc1,NC(=O)c1[c]cc(Cc2ccccc2)cc1 + [H],110.6
acetoxy,CC(=O)Oc1ccc(C(N)=O)cc1,CC(=O)Oc1c[c]c(C(N)=O)cc1 + [H],111.0
methoxycarbonyl,COC(=O)c1ccc(C(N)=O)cc1,COC(=O)c1c[c]c(C(N)=O)cc1 + [H],111.2
carboxy,NC(=O)c1ccc(C(=O)O)cc1,NC(=O)c1[c]cc(C(=O)O)cc1 + [H],111.2

substituent,molecule,product,bond dissociation enthalpy (kcal/mol)
2-oxopropyl,CC(=O)CCOC(=N)C[SiH3],CC(=O)CCOC(=[N])C[SiH3] + [H],98.3
H,COC(=N)C[SiH3],COC(=[N])C[SiH3] + [H],98.4
chloro,N=C(C[SiH3])OCCl,[N]=C(C[SiH3])OCCl + [H],99.3
cyanomethyl,N#CCCOC(=N)C[SiH3],[N]=C(C[SiH3])OCCC#N + [H],99.3
hydroxy,N=C(C[SiH3])OCO,[N]=C(C[SiH3])OCO + [H],100.0

substituent,molecule,product,bond dissociation enthalpy (kcal/mol)
tert-butyl,CC(CC(C)(C)C)C(=O)N=[N+]=[N-],[CH3] + CC(C)(C)C[CH]C(=O)N=[N+]=[N-],80.3
isopropyl,CC(C)CC(C)C(=O)N=[N+]=[N-],CC(C)C[CH]C(=O)N=[N+]=[N-] + [CH3],81.3
bromo,CC(CBr)C(=O)N=[N+]=[N-],[CH3] + [N-]=[N+]=NC(=O)[CH]CBr,81.9
vinyl,C=CCC(C)C(=O)N=[N+]=[N-],C=CC[CH]C(=O)N=[N+]=[N-] + [CH3],82.4
ethynyl,C#CCC(C)C(=O)N=[N+]=[N-],C#CC[CH]C(=O)N=[N+]=[N-] + [CH3],83.5